Heats of reaction (computed, isolated molecules, 298.15 K, ±0.5 to 1.2 kcal/mol)

reaction	type	reaction enthalpy (kcal/mol)	Gibbs energy of reaction (kcal/mol)	log10 K
O=CN1CCOC(Br)C1 + hydrogen chloride (Cl) → O=CN1CCOC(Cl)C1 + hydrogen bromide (Br)	exchange of bromine for chlorine	1.7	1.6	-1.2
O=CN1CCOC(Br)C1 + hydrogen peroxide (OO) → O=C(O)N1CCOC(Br)C1 + water (O)	oxidation of the C(=O)-H group with hydrogen peroxide	-82.0	-80.6	59.1
O=CN1CCOC(Br)C1 → O=CN1C=COCC1 + hydrogen bromide (Br)	loss of hydrogen bromide	13.5	2.3	-1.7
O=CN1CCOC(Br)C1 + chlorine (ClCl) → O=CN1CC(Cl)OC(Br)C1 + hydrogen chloride (Cl)	chlorination of a saturated carbon	-28.5	-28.1	20.6
CS(=O)(=O)c1cc(C(N)=O)oc1C(=O)O + water (O) → CS(=O)(=O)c1cc(C(=O)O)oc1C(=O)O + ammonia (N)	hydrolysis of the C(=O)-N bond	5.4	5.2	-3.8
CS(=O)(=O)c1cc(C(N)=O)oc1C(=O)O + chlorine (ClCl) → CS(=O)(=O)c1c(C(=O)O)oc(C(N)=O)c1Cl + hydrogen chloride (Cl)	chlorination of the aromatic ring	-22.0	-21.3	15.6
CS(=O)(=O)c1cc(C(N)=O)oc1C(=O)O + nitric acid (O[N+](=O)[O-]) → CS(=O)(=O)c1c(C(=O)O)oc(C(N)=O)c1[N+](=O)[O-] + water (O)	nitration of the aromatic ring with nitric acid	-16.2	-14.6	10.7
CS(=O)(=O)c1cc(C(N)=O)oc1C(=O)O + chlorine (ClCl) → NC(=O)c1cc(S(=O)(=O)CCl)c(C(=O)O)o1 + hydrogen chloride (Cl)	chlorination of a saturated carbon	-22.4	-21.5	15.8
COC(=O)C(C)N=O + methane (C) → CCN=O + methyl acetate (COC(C)=O)	exchange of groups with methane	0.2	-2.0	1.5
COC(=O)C(C)N=O + chlorine (ClCl) → CC(N=O)C(=O)OCCl + hydrogen chloride (Cl)	chlorination of a saturated carbon	-27.6	-26.9	19.7
COC(=O)C(C)N=O + chlorine (ClCl) → COC(=O)C(CCl)N=O + hydrogen chloride (Cl)	chlorination of a saturated carbon	-25.7	-25.1	18.4
COC(=O)C(C)N=O + water (O) → CC(N=O)C(=O)O + methanol (CO)	hydrolysis of the C(=O)-O bond	5.5	4.3	-3.2
CC(=O)OC1=CC1C(=O)O + methane (C) → ethane (CC) + O=COC1=CC1C(=O)O	exchange of groups with methane	12.1	11.7	-8.6
CC(=O)OC1=CC1C(=O)O + bromine (BrBr) → CC(=O)OC1(Br)C(Br)C1C(=O)O	addition of bromine to the C=C bond	-46.5	-34.0	24.9
CC(=O)OC1=CC1C(=O)O + hydrogen ([H][H]) → CC(=O)OC1CC1C(=O)O	hydrogenation of the C=C bond	-56.5	-47.3	34.7
CC(=O)OC1=CC1C(=O)O + hydrogen chloride (Cl) → CC(=O)OC1C(Cl)C1C(=O)O	addition of hydrogen chloride to the C=C bond	-37.4	-25.8	18.9
CC#CC(c1ccccc1)c1ccc(C#N)cc1 + hydrogen ([H][H]) → CC=CC(c1ccccc1)c1ccc(C#N)cc1	hydrogenation of the C#C bond to C=C	-39.9	-30.1	22.1
CC#CC(c1ccccc1)c1ccc(C#N)cc1 + chlorine (ClCl) → CC#CC(c1ccccc1)c1ccc(C#N)c(Cl)c1 + hydrogen chloride (Cl)	chlorination of the aromatic ring	-27.7	-26.9	19.7
CC#CC(c1ccccc1)c1ccc(C#N)cc1 + chlorine (ClCl) → CC#CC(Cl)(c1ccccc1)c1ccc(C#N)cc1 + hydrogen chloride (Cl)	chlorination of a saturated carbon	-25.5	-24.6	18.0
CC#CC(c1ccccc1)c1ccc(C#N)cc1 + nitric acid (O[N+](=O)[O-]) → CC#CC(c1ccc(C#N)cc1)c1cccc([N+](=O)[O-])c1 + water (O)	nitration of the aromatic ring with nitric acid	-30.4	-28.6	21.0
CC(=O)CCN(C=O)CCO + methylamine (CN) → CN=C(C)CCN(C=O)CCO + water (O)	imine formation with methylamine	0.5	0.9	-0.7
CC(=O)CCN(C=O)CCO + water (O) → CC(=O)CCNCCO + formic acid (O=CO)	hydrolysis of the C(=O)-N bond	9.1	6.4	-4.7
CC(=O)CCN(C=O)CCO + chlorine (ClCl) → O=CN(CCO)CCC(=O)CCl + hydrogen chloride (Cl)	chlorination of a saturated carbon	-23.5	-23.0	16.9
CC(=O)CCN(C=O)CCO + hydrogen ([H][H]) → CC(O)CCN(C=O)CCO	hydrogenation of the C=O bond	-11.7	-3.1	2.3
O=[N+]([O-])C1CCOC1 + chlorine (ClCl) → O=[N+]([O-])C1(Cl)CCOC1 + hydrogen chloride (Cl)	chlorination of a saturated carbon	-24.6	-23.9	17.5
O=[N+]([O-])C1CCOC1 + chlorine (ClCl) → O=[N+]([O-])C1CCOC1Cl + hydrogen chloride (Cl)	chlorination of a saturated carbon	-32.9	-32.2	23.6
O=[N+]([O-])C1CCOC1 + 3 hydrogen ([H][H]) → NC1CCOC1 + 2 water (O)	reduction of the nitro group with hydrogen	-103.4	-100.2	73.4
CC(C)(C)CNC(=O)C(N)CN + methane (C) → CC(=O)NCC(C)(C)C + NCCN	exchange of groups with methane	9.6	5.9	-4.3
CC(C)(C)CNC(=O)C(N)CN + chlorine (ClCl) → CC(C)(C)CNC(=O)C(N)(Cl)CN + hydrogen chloride (Cl)	chlorination of a saturated carbon	-34.9	-33.4	24.5
CC(C)(C)CNC(=O)C(N)CN + water (O) → CC(C)(C)CN + NCC(N)C(=O)O	hydrolysis of the C(=O)-N bond	9.5	7.8	-5.7
CC(C)(C)CNC(=O)C(N)CN + methane (C) → CC(N)C(=O)NCC(C)(C)C + methylamine (CN)	exchange of groups with methane	7.2	4.8	-3.5
C#CCOc1cc(C(=O)OC)c(C(C)(C)C=O)c(C(N)O)c1 + hydroxylamine (NO) → C#CCOc1cc(C(=O)OC)c(C(C)(C)C=NO)c(C(N)O)c1 + water (O)	oxime formation	-10.4	-9.1	6.7
C#CCOc1cc(C(=O)OC)c(C(C)(C)C=O)c(C(N)O)c1 + chlorine (ClCl) → C#CCOc1cc(C(N)O)c(C(C)(C)C=O)c(C(=O)OC)c1Cl + hydrogen chloride (Cl)	chlorination of the aromatic ring	-22.5	-22.2	16.2
C#CCOc1cc(C(=O)OC)c(C(C)(C)C=O)c(C(N)O)c1 + methanol (CO) → C#CCOc1cc(C(=O)OC)c(C(C)(C)C(O)OC)c(C(N)O)c1	addition of methanol to the carbonyl group	-3.0	9.3	-6.8
C#CCOc1cc(C(=O)OC)c(C(C)(C)C=O)c(C(N)O)c1 + hydrogen peroxide (OO) → C#CCOc1cc(C(=O)OC)c(C(C)(C)C(=O)O)c(C(N)O)c1 + water (O)	oxidation of the C(=O)-H group with hydrogen peroxide	-87.1	-85.4	62.6
NC(=O)c1cccnc1C1CC1 + water (O) → ammonia (N) + O=C(O)c1cccnc1C1CC1	hydrolysis of the C(=O)-N bond	0.7	0.9	-0.7
NC(=O)c1cccnc1C1CC1 + nitric acid (O[N+](=O)[O-]) → NC(=O)c1c([N+](=O)[O-])ccnc1C1CC1 + water (O)	nitration of the aromatic ring with nitric acid	-25.0	-23.5	17.2
NC(=O)c1cccnc1C1CC1 + chlorine (ClCl) → NC(=O)c1ccc(Cl)nc1C1CC1 + hydrogen chloride (Cl)	chlorination of the aromatic ring	-31.1	-30.5	22.4
NC(=O)c1cccnc1C1CC1 + chlorine (ClCl) → NC(=O)c1cccnc1C1CC1Cl + hydrogen chloride (Cl)	chlorination of a saturated carbon	-29.0	-28.4	20.8